**Bonds broken and formed, computed (isolated molecules, 298.15 K, bond dissociation enthalpies in kcal/mol, ±0.5 kcal/mol)**

C#CCC1C=CNC=C1 + Cl → ClCC1C=CNC=C1 + C#C
Broken: C-C in C#CCC1C=CNC=C1 126.4, Cl-H in Cl 103.0
Formed: C-Cl in ClCC1C=CNC=C1 86.5, C-H in C#C 133.2
ΔH = 229.4 - 219.7 = 9.7 kcal/mol

CC(C)c1cn[nH]n1 + CCl → CC(C)C + Clc1cn[nH]n1
Broken: C-C in CC(C)c1cn[nH]n1 109.3, C-Cl in CCl 83.6
Formed: C-C in CC(C)C 88.2, C-Cl in Clc1cn[nH]n1 100.4
ΔH = 192.9 - 188.6 = 4.3 kcal/mol

Nc1cnc(Cl)nc1 + Cl → Clc1cnc(Cl)nc1 + N
Broken: C-N in Nc1cnc(Cl)nc1 105.9, Cl-H in Cl 103.0
Formed: C-Cl in Clc1cnc(Cl)nc1 96.9, N-H in N 107.2
ΔH = 208.9 - 204.1 = 4.8 kcal/mol